Computed conformers of NS(=O)(=O)[C@@H]1CC[C@H]2NCCC[C@H]12 (gas phase, atoms numbered as in the SMILES, hydrogens last, from a machine-learned potential, ±0.4 kJ/mol)

| conformer | shape | relative energy (kJ/mol) |
| --- | --- | --- |
| 1 | H14-N1-S2-O3 1°; N1-S2-C5-C6 -58°; C7 on C8 equatorial; C5 on C13 equatorial | 0.0 |
| 2 | H14-N1-S2-O3 11°; N1-S2-C5-C6 -173°; C7 on C8 equatorial; C5 on C13 equatorial | 1.6 |
| 3 | H14-N1-S2-O3 -4°; N1-S2-C5-C6 -57°; C7 on C8 equatorial; C5 on C13 equatorial | 3.8 |
| 4 | H14-N1-S2-O3 -132°; N1-S2-C5-C6 63°; C7 on C8 equatorial; C5 on C13 equatorial | 5.4 |
| 5 | H14-N1-S2-O3 -121°; N1-S2-C5-C6 -173°; C7 on C8 equatorial; C5 on C13 equatorial | 5.7 |